## S clusters, the lowest found of each size (errors not measured), calculated

cluster	shape	neighbours per atom	energy per atom above S11 (eV)
S3	flat	1.3	0.36
S4	flat	1.5	0.25
S5	flattened	2.0	0.12
S6	flattened	2.0	0.03
S7	flattened	2.0	0.02
S8	flattened	2.0	−0.02
S9	flattened	2.0	0.01
S10	flattened	2.0	0.00
S11	compact	2.0	0.00